Computed bond dissociation enthalpies (isolated molecules, 298.15 K, ±2 kJ/mol):

**ONc1nnsc1CS**

| bond | radicals formed | bond dissociation enthalpy (kJ/mol) |
| --- | --- | --- |
| N-O | [OH] (hydroxyl radical) + [NH]c1nnsc1CS | 199 |
| C-S | [CH2]c1snnc1NO + [SH] (sulfanyl radical) | 252 |
| O-H | [O]Nc1nnsc1CS + [H] (hydrogen atom) | 304 |
| N-H | O[N]c1nnsc1CS + [H] (hydrogen atom) | 321 |
| C-H | ONc1nnsc1[CH]S + [H] (hydrogen atom) | 346 |
| S-H | ONc1nnsc1C[S] + [H] (hydrogen atom) | 370 |
| C-N | [NH]O + SCc1[c]nns1 | 372 |
| C-C | ONc1[c]snn1 + [CH2]S | 411 |

**CC(CC=O)CN(C)C**

| bond | radicals formed | bond dissociation enthalpy (kJ/mol) |
| --- | --- | --- |
| C-N | C[N]CC(C)CC=O + [CH3] (methyl radical) | 325 |
| C-N | [CH2]C(C)CC=O + C[N]C | 336 |
| C-C | C[CH]CC=O + [CH2]N(C)C | 337 |
| C-C | C[CH]CN(C)C + [CH2]C=O | 343 |
| C-C | [CH2]C(C)CN(C)C + [CH]=O (formyl radical) | 354 |
| C-C | [CH3] (methyl radical) + CN(C)C[CH]CC=O | 371 |
| C-H | CC(C[C]=O)CN(C)C + [H] (hydrogen atom) | 373 |
| C-H | CC([CH]C=O)CN(C)C + [H] (hydrogen atom) | 379 |
| C-H | [CH2]N(C)CC(C)CC=O + [H] (hydrogen atom) | 385 |
| C-H | CC([CH]N(C)C)CC=O + [H] (hydrogen atom) | 388 |
| C-H | C[C](CC=O)CN(C)C + [H] (hydrogen atom) | 403 |
| C-H | [CH2]C(CC=O)CN(C)C + [H] (hydrogen atom) | 427 |

**C=Cc1cccnc1S**

| bond | radicals formed | bond dissociation enthalpy (kJ/mol) |
| --- | --- | --- |
| C-S | C=Cc1[c]nccc1 + [SH] (sulfanyl radical) | 350 |
| S-H | C=Cc1cccnc1[S] + [H] (hydrogen atom) | 361 |
| C-H | C=[C]c1cccnc1S + [H] (hydrogen atom) | 427 |
| C-H | C=Cc1cc[c]nc1S + [H] (hydrogen atom) | 452 |
| C-H | [CH]=Cc1cccnc1S + [H] (hydrogen atom) | 465 |
| C-H | C=Cc1[c]ccnc1S + [H] (hydrogen atom) | 468 |
| C-H | C=Cc1c[c]cnc1S + [H] (hydrogen atom) | 477 |
| C-C | [CH]=C (vinyl radical) + Sc1[c]cccn1 | 487 |